Computed forces (eV/Å, ±0.009) and positions (Å), distorted molecules. Atoms in the order of the SMILES, hydrogens last

C=CP(C)(C)=O

Energy above the relaxed shape: 0.482 eV

15
forces, positions
C 0.050 -0.037 -0.037 1.847 -1.099 -1.166
C 0.107 0.121 -0.049 0.699 -1.043 -0.489
P 2.963 3.882 -1.415 0.054 0.555 0.011
C 0.110 0.138 -0.012 -0.179 0.414 1.792
C 0.051 0.163 -0.061 -1.616 0.602 -0.663
O -3.236 -4.305 1.558 0.993 1.798 -0.443
H -0.023 0.013 0.017 2.272 -2.040 -1.488
H -0.011 0.028 0.008 2.376 -0.186 -1.406
H -0.035 0.044 0.021 0.152 -1.945 -0.237
H -0.015 -0.027 -0.049 -0.778 -0.459 2.047
H -0.008 0.007 -0.001 0.798 0.334 2.264
H 0.005 0.007 0.001 -0.675 1.312 2.156
H 0.010 -0.009 -0.011 -2.115 1.503 -0.308
H 0.035 -0.034 0.033 -2.192 -0.272 -0.363
H -0.004 0.008 -0.005 -1.550 0.638 -1.748

CS(=O)(=O)C(=N)CO

Energy above the relaxed shape: 0.271 eV

15
forces, positions
C -0.430 -0.579 -2.550 0.816 -1.416 1.006
S -0.134 -0.549 -2.160 -0.729 -0.614 0.697
O -0.223 0.075 0.715 -1.384 -0.370 1.937
O 0.684 0.731 1.047 -1.421 -1.338 -0.371
C 0.030 -1.604 -1.595 -0.283 1.046 0.046
N -0.428 1.795 1.904 -0.447 2.029 0.762
C 0.493 -2.442 -0.315 0.115 1.174 -1.411
O 1.037 2.409 0.502 0.715 -0.088 -1.889
H -0.706 0.220 0.995 1.402 -1.479 0.046
H 0.074 -0.465 0.398 0.515 -2.404 1.301
H 0.900 0.743 1.375 1.322 -0.878 1.737
H 0.157 0.127 -0.400 -0.803 1.767 1.697
H -0.126 0.193 0.111 -0.748 1.402 -2.029
H 0.069 0.235 0.053 0.883 1.921 -1.529
H -1.397 -0.886 -0.083 0.050 -0.735 -1.995

C[Si](C)(C)/C=C/C=C\C=C\F

Energy above the relaxed shape: 10.238 eV

26
forces, positions
C 2.897 1.005 -0.234 0.407 1.089 -3.553
Si 2.172 -2.986 5.552 -0.111 0.179 -2.165
C 6.439 6.849 -10.381 0.374 -1.741 -2.082
C -4.769 4.579 -0.599 -1.828 -0.116 -1.917
C -3.289 -3.752 -6.947 0.766 0.974 -0.363
C 2.540 1.204 2.341 0.276 0.426 0.693
C 2.296 8.369 -15.042 0.888 0.978 1.927
C -1.391 -2.045 20.494 0.659 0.499 2.954
C 2.592 1.686 -3.148 -0.169 -0.559 3.619
C -6.863 -12.775 -9.642 -0.139 -0.744 4.901
F 1.938 2.209 -0.931 -0.967 -1.845 5.427
H 0.015 -0.121 -0.978 0.094 0.680 -4.480
H -1.601 0.304 -1.014 1.549 0.966 -3.354
H -0.146 0.063 -0.208 0.205 2.150 -3.449
H -0.809 -0.236 1.363 0.307 -2.191 -3.111
H -1.827 -5.441 8.034 0.310 -2.221 -1.308
H -3.251 0.395 0.167 1.709 -1.754 -2.125
H 1.879 -2.496 0.343 -2.505 0.974 -2.034
H -0.206 -0.839 -1.014 -2.239 -0.603 -2.766
H 0.411 -0.575 0.991 -2.353 -0.524 -1.086
H 2.031 4.661 0.174 0.835 1.944 -0.505
H -0.896 -1.952 0.524 -0.253 -0.456 0.619
H -1.987 -3.921 0.470 1.538 2.133 1.748
H -1.067 -2.826 -2.047 1.119 1.353 3.894
H -1.335 -1.791 -0.355 -0.492 -1.170 2.843
H 4.226 10.430 12.088 0.047 -0.188 5.516

C=CCCSCC(N)=O

Energy above the relaxed shape: 0.444 eV

20
forces, positions
C 0.014 -0.023 0.022 -2.080 0.619 -2.254
C -0.011 -0.001 -0.053 -1.413 -0.511 -2.024
C 0.010 0.010 0.020 -0.946 -0.947 -0.670
C 0.012 0.011 -0.005 0.579 -0.941 -0.600
S 0.001 0.001 0.009 1.262 -1.545 0.962
C -0.054 -0.002 -0.013 0.556 -0.332 2.098
C -0.048 -0.118 0.071 0.853 1.111 1.728
N -1.763 -7.524 2.744 2.158 1.387 1.475
O 0.059 -0.018 -0.011 -0.026 1.951 1.702
H 0.005 0.001 -0.003 -2.340 1.288 -1.443
H -0.007 0.007 -0.012 -2.382 0.901 -3.251
H -0.008 0.014 0.036 -1.161 -1.158 -2.860
H -0.006 -0.006 0.000 -1.304 -1.953 -0.445
H 0.003 -0.008 -0.009 -1.354 -0.270 0.082
H -0.004 0.002 -0.002 1.001 -1.603 -1.357
H -0.005 -0.004 -0.001 0.960 0.063 -0.793
H 0.009 -0.002 0.004 -0.523 -0.437 2.172
H 0.006 0.002 0.002 0.994 -0.553 3.071
H -0.094 0.008 0.070 2.787 0.627 1.280
H 1.880 7.651 -2.866 2.352 2.192 1.168

C=CC[C@H](O)[C@@H](O)C#CC

Energy above the relaxed shape: 0.434 eV

22
forces, positions
C 1.757 -1.596 -2.971 0.205 1.685 2.293
C -0.629 0.795 1.783 0.378 2.063 0.989
C 0.279 2.349 -1.324 1.159 1.289 -0.012
C 0.313 -0.462 -1.220 0.335 0.934 -1.225
O -1.842 -0.015 -1.783 -0.093 2.121 -1.852
C 0.118 -0.768 1.852 -0.878 0.101 -0.908
O -1.114 -0.185 -1.411 -1.574 -0.102 -2.081
C 0.578 -0.632 0.491 -0.524 -1.207 -0.303
C -0.812 1.419 -0.306 -0.177 -2.280 0.162
C 0.553 -0.468 -1.320 0.148 -3.555 0.778
H -1.001 1.060 1.297 -0.337 2.250 2.963
H -0.469 0.842 -0.098 0.662 0.724 2.620
H 0.410 -1.027 0.252 -0.065 3.034 0.652
H -0.902 -0.434 0.348 2.024 1.910 -0.390
H 0.640 -1.799 0.935 1.591 0.440 0.392
H 0.002 0.064 0.446 0.931 0.359 -1.961
H 1.871 0.516 1.905 -0.792 1.865 -2.560
H 0.003 -0.114 -0.026 -1.478 0.676 -0.188
H 0.456 0.327 -0.064 -2.345 -0.663 -1.909
H 0.195 0.321 0.455 -0.284 -4.371 0.166
H -0.232 0.006 0.558 -0.192 -3.633 1.788
H -0.175 -0.200 0.204 1.237 -3.665 0.741

C#CC(=C)CO/C=C/O

Energy above the relaxed shape: 1.391 eV

17
forces, positions
C 0.001 0.046 -0.055 -0.885 3.190 -1.764
C -0.011 -0.035 0.061 -0.903 2.390 -0.861
C 0.028 0.086 -0.153 -0.877 1.394 0.167
C 0.001 0.003 0.000 -1.550 1.534 1.312
C -0.611 1.231 -0.194 -0.032 0.194 -0.158
O -0.540 2.152 -1.302 -0.078 -0.718 0.912
C -2.931 -4.724 10.686 0.674 -1.723 0.571
C 3.577 -0.447 -6.322 1.401 -2.181 -0.317
O -0.307 0.158 0.405 2.119 -3.344 -0.418
H 0.000 -0.005 0.008 -0.884 3.908 -2.546
H -0.011 -0.011 0.032 -1.508 0.765 2.066
H 0.008 -0.017 0.001 -2.142 2.418 1.495
H -0.023 -0.021 0.043 0.999 0.513 -0.343
H -0.003 -0.007 0.060 -0.404 -0.277 -1.076
H 0.472 1.794 -2.827 0.577 -2.505 1.602
H 0.418 -0.207 -0.569 1.511 -1.568 -1.195
H -0.068 0.002 0.126 1.998 -3.861 0.382

C=C(CO/C=C\N)OC

Energy above the relaxed shape: 0.838 eV

20
forces, positions
C -0.026 0.057 -0.025 0.578 -0.740 0.925
C -0.161 -0.121 0.086 1.082 0.296 0.255
C -1.121 -0.948 -0.770 0.266 1.359 -0.427
O 5.095 7.698 7.171 -1.180 1.023 -0.467
C -2.512 -5.712 -5.676 -1.593 0.209 -1.261
C -0.415 -0.760 -0.746 -2.663 -0.523 -0.951
N 0.042 -0.013 0.266 -3.263 -0.512 0.314
O -0.021 0.087 -0.045 2.396 0.587 0.077
C 0.005 -0.034 0.010 3.318 -0.294 0.690
H -0.010 -0.025 -0.008 -0.493 -0.853 0.985
H 0.006 0.003 -0.008 1.200 -1.478 1.405
H 0.041 0.012 0.039 0.593 1.441 -1.468
H -0.644 -0.026 0.055 0.454 2.316 0.057
H -0.152 -0.351 -0.392 -1.085 0.143 -2.213
H -0.037 0.025 0.032 -3.064 -1.213 -1.677
H -0.062 0.029 0.008 -3.036 0.317 0.840
H -0.015 0.055 -0.001 -4.257 -0.662 0.291
H 0.001 0.006 -0.004 4.305 0.092 0.460
H -0.006 0.010 -0.006 3.213 -1.304 0.291
H -0.005 0.007 0.010 3.171 -0.318 1.770

CC(=O)OCO[SiH2]CCl

Energy above the relaxed shape: 5.232 eV

18
forces, positions
C -0.168 -1.788 -1.278 -1.217 1.376 2.846
C 6.994 -4.600 0.193 -0.552 1.314 1.480
O -6.887 2.677 2.126 0.798 1.050 1.225
O -3.125 3.263 6.154 -1.365 0.985 0.511
C -4.677 -6.968 -7.819 -0.835 0.983 -0.635
O 3.129 -2.564 -1.074 -0.382 -0.323 -0.803
Si -3.038 4.985 -0.735 1.288 -1.102 -0.848
C 1.792 -5.119 8.793 1.215 -2.229 -2.371
Cl -0.375 2.557 -5.528 1.058 -1.460 -3.728
H 0.874 1.609 -1.259 -1.777 0.406 3.166
H -0.469 0.626 0.760 -1.901 2.190 2.756
H 0.721 0.821 1.252 -0.409 1.447 3.511
H 3.683 4.168 -0.854 -0.271 1.669 -1.030
H 2.503 0.427 1.711 -1.851 0.972 -1.411
H 0.152 -0.842 0.350 1.551 -1.596 0.475
H -0.056 -1.634 -0.143 2.058 0.254 -1.038
H 0.671 0.977 -0.931 0.414 -2.985 -2.062
H -1.722 1.405 -1.720 2.200 -2.894 -2.064